**Tautomers (calculated, gas phase, 298.15 K, machine-learned potential, ±1.5 kJ/mol)**

tautomer A,tautomer B,ΔH (A to B) (kJ/mol),ΔG (A to B) (kJ/mol)
C#Cc1coc(=S)[nH]1,C#Cc1coc(S)n1,8.4,6.8
C=CCNCC=O,C=CCNC=CO,24.4,24.6
NCC(=CO)C[SiH3],NCC(C=O)C[SiH3],-19.0,-17.0
OC1=CCC(Br)N1,O=C1CCC(Br)N1,-105.8,-105.6
OC1=NC(Br)CC1,O=C1CCC(Br)N1,-52.2,-52.8
OOC(O)=CCl,O=C(CCl)OO,-92.1,-90.9
C=C(O)C(N)=CSC,CSCC(=N)C(C)=O,-46.3,-48.6
CSC=C(N)C(C)=O,CSCC(=N)C(C)=O,13.4,13.1
C=C(O)C(=N)CSC,CSCC(=N)C(C)=O,-25.4,-30.0
CCC(C)C=C(O)OC,CCC(C)CC(=O)OC,-104.9,-104.9
N=c1nno[nH]1,Nc1nnon1,-104.9,-104.7
N=C(O)c1nnns1,NC(=O)c1nnns1,-52.9,-55.0
O=S(=O)(CO)NC=CO,O=CCNS(=O)(=O)CO,-43.2,-38.0
N=c1cnc(Cl)c[nH]1,Nc1cnc(Cl)cn1,-69.2,-69.0